Conformers of C=C[C@H](COC)OC(=O)CCC, computed (gas phase, atoms numbered as in the SMILES, hydrogens last, from a machine-learned potential, ±0.1 kcal/mol):

conformer,shape,energy above the lowest (kcal/mol)
1,C1-C2-C3-C4 -114°; C2-C3-C4-O5 -175°; C3-C4-O5-C6 -78°; C2-C3-O7-C8 -141°; C3-O7-C8-O9 7°,0.00
2,C1-C2-C3-C4 121°; C2-C3-C4-O5 62°; C3-C4-O5-C6 178°; C2-C3-O7-C8 -153°; C3-O7-C8-O9 -3°,0.12
3,C1-C2-C3-C4 -115°; C2-C3-C4-O5 -176°; C3-C4-O5-C6 -76°; C2-C3-O7-C8 -138°; C3-O7-C8-O9 4°,0.34
4,C1-C2-C3-C4 -127°; C2-C3-C4-O5 173°; C3-C4-O5-C6 178°; C2-C3-O7-C8 -86°; C3-O7-C8-O9 -1°,0.38
5,C1-C2-C3-C4 125°; C2-C3-C4-O5 67°; C3-C4-O5-C6 85°; C2-C3-O7-C8 -153°; C3-O7-C8-O9 -1°,0.73